**Calculated conformers of CC(C)(C)CC#CCN (isolated molecules, atoms numbered as in the SMILES, hydrogens last, machine-learned potential, ±0.004 eV)**

{"conformer": "1", "shape": "C1-C2-C5-C6 180°; C7-C8-N9-H23 58°", "delta_e_ev": 0.000}
{"conformer": "2", "shape": "C1-C2-C5-C6 180°; C7-C8-N9-H23 175°", "delta_e_ev": 0.055}
{"conformer": "3", "shape": "C1-C2-C5-C6 -180°; C7-C8-N9-H23 -174°", "delta_e_ev": 0.063}